Computed isomers (gas phase, 298.15 K, ±0.3 kcal/mol)

C10H18N2O5S2:

| isomer | enthalpy above the lowest of these (kcal/mol) |
| --- | --- |
| CC(=O)NC(=O)[C@@]1(O)CCCCC[C@@H](S(N)(=O)=O)S1 | 0.0 |
| CC(=O)NC(=O)[C@@]1(O)CCCCC[C@H](S(N)(=O)=O)S1 | 0.0 |

C10H18N6OSSi:

| isomer | enthalpy above the lowest of these (kcal/mol) |
| --- | --- |
| C[Si](C)(C)[C@@]12C[C@@H](NC(=O)c3nnn[nH]3)S[C@]1(N)C2 | 0.0 |
| C[Si](C)(C)[C@@]12C[C@H](NC(=O)c3nnn[nH]3)S[C@]1(N)C2 | 0.1 |